Geometry (calculated, gas phase, Å, at the energy minimum)

CC(=O)[C@@H]1C[C@@H](C(=O)Nc2cc[nH]n2)C[C@@H](CN)[C@H]1CCO, C15H24N4O3

Rotational constants (GHz): 0.452, 0.161, 0.159

46
CC(=O)[C@@H]1C[C@@H](C(=O)Nc2cc[nH]n2)C[C@@H](CN)[C@H]1CCO C15H24N4O3
H -0.242 1.363 3.443
C 0.604 0.388 -1.689
H 3.025 0.654 0.761
C 1.000 1.479 0.562
N -2.811 -3.667 -2.193
N -3.926 -3.611 -1.443
H 0.151 0.502 -2.675
N 0.747 1.147 3.480
C 0.496 0.189 1.236
H 0.620 -0.946 3.040
C -1.876 -3.112 -1.429
N -0.568 -3.086 -1.916
H -4.524 -2.907 0.468
O 3.092 2.514 2.645
H 0.386 -1.936 0.862
H 0.976 0.956 4.446
C -3.728 -3.031 -0.243
C 0.080 -0.872 -1.006
O 1.421 -2.207 -2.463
H -2.810 2.606 -1.890
H 0.647 2.315 1.169
H 2.818 1.727 -0.599
H -2.151 1.035 -2.371
H -0.341 -3.808 -2.582
C 1.043 -0.018 2.640
H 1.674 0.271 -1.853
C 0.372 -2.085 -1.859
C 3.126 2.727 1.252
C 0.753 -1.035 0.363
H 4.175 2.857 0.990
H -1.877 -2.246 0.644
H 1.825 -1.180 0.202
C 0.346 1.622 -0.818
H 0.795 2.485 -1.326
C -2.394 -2.697 -0.182
C -1.136 1.966 -0.737
H 2.603 3.656 0.987
H -0.590 0.297 1.336
H 2.128 -0.140 2.615
C -1.894 2.043 -2.041
H 2.188 2.270 2.912
H -0.998 -0.777 -0.857
H -4.779 -3.979 -1.817
C 2.536 1.578 0.446
O -1.695 2.192 0.316
H -1.291 2.498 -2.826

CC(=O)[C@@H]1C[C@@H](C(=O)Nc2cc[nH]n2)C[C@H](CN)[C@@H]1CCO, C15H24N4O3

Rotational constants (GHz): 0.521, 0.148, 0.128

46
CC(=O)[C@@H]1C[C@@H](C(=O)Nc2cc[nH]n2)C[C@H](CN)[C@@H]1CCO C15H24N4O3
O 1.438 -2.074 -0.402
N -1.537 -1.156 3.731
H 3.748 -2.515 -0.962
H 6.009 -2.448 -2.539
O -2.543 1.871 3.408
H 0.128 -1.131 1.470
N 4.732 -1.327 -3.809
C -1.278 -1.506 -0.085
C -0.107 1.144 0.157
H -0.964 -1.235 -2.193
C 2.959 -1.324 -2.676
H -3.029 0.624 0.369
C -1.037 0.636 1.269
C -0.555 0.633 -1.215
H -0.596 -1.377 4.026
C -3.299 1.243 2.377
H -3.116 1.990 4.167
O -0.235 3.337 1.113
C -0.506 -0.902 -1.256
N 3.461 -0.882 -3.823
C 0.137 2.646 0.190
C -0.923 -0.901 1.275
H -1.099 -2.582 -0.054
H 1.297 4.216 -0.659
C 0.937 -1.400 -1.282
H -2.346 -1.367 -0.277
H -0.645 1.024 2.209
N 1.630 -1.017 -2.397
H 1.732 2.595 -1.272
C -2.461 1.195 1.108
H -2.387 2.217 0.735
C -1.742 -1.603 2.359
H 1.153 -0.503 -3.117
H -1.634 -0.149 3.803
C 0.915 3.245 -0.959
H -1.578 0.961 -1.414
H 5.327 -1.120 -4.587
H 0.891 0.720 0.343
H 0.067 1.052 -2.006
H -2.806 -1.522 2.122
C 3.898 -2.051 -1.916
H -4.206 1.817 2.170
C 5.033 -2.025 -2.695
H -3.603 0.245 2.696
H 0.253 3.378 -1.816
H -1.511 -2.669 2.319

CC(=O)[C@@H]1C[C@@H](C(=O)Nc2cc[nH]n2)C[C@H](CN)[C@H]1CCO, C15H24N4O3

Rotational constants (GHz): 0.555, 0.129, 0.122

46
CC(=O)[C@@H]1C[C@@H](C(=O)Nc2cc[nH]n2)C[C@H](CN)[C@H]1CCO C15H24N4O3
C 0.706 -5.093 4.286
H 0.529 3.842 -0.831
H 0.762 -4.812 2.091
C 0.489 -3.075 3.463
N 1.489 3.539 -0.730
C 0.264 -0.532 0.694
H 2.565 2.163 0.387
C 1.328 1.080 -0.960
H -1.886 -0.646 0.557
H 2.382 -0.247 0.374
H 0.164 -0.768 -2.758
C 0.093 0.293 -3.011
N 0.384 -1.936 2.671
H -1.019 -1.346 -0.803
H 0.871 2.216 0.836
H 1.947 4.258 -0.187
O 0.555 -2.911 0.627
H 0.245 -1.072 3.168
H 1.545 -1.076 -0.922
C 1.555 2.261 -0.015
C 0.418 -1.909 1.307
H -2.087 4.048 -0.192
H -0.101 2.186 -2.102
H -0.877 -0.094 -4.888
C -1.668 1.954 -0.024
H -3.369 2.974 -0.744
C -2.288 3.131 -0.740
O -1.321 1.843 -4.283
H -0.545 2.200 -4.720
H -1.997 0.102 -3.554
H 1.022 0.548 -3.531
H 0.826 -6.138 4.511
H -2.062 0.658 -1.591
H -1.966 3.212 -1.777
H 0.521 -4.316 6.248
C -1.227 0.793 -0.896
O -1.589 1.934 1.187
C -1.037 -0.501 -0.112
C 0.673 -4.421 3.084
N 0.414 -2.920 4.779
C 1.461 -0.249 -0.215
C 0.011 1.160 -1.750
H 0.205 0.219 1.482
N 0.551 -4.172 5.258
H 2.132 1.139 -1.699
C -1.067 0.477 -3.976

CC(=O)[C@@H]1C[C@@H](C(F)(F)F)[C@](F)(C#CNO)[C@]1(N)/C=N\O, C11H13F4N3O3

Rotational constants (GHz): 0.336, 0.299, 0.187

34
CC(=O)[C@@H]1C[C@@H](C(F)(F)F)[C@](F)(C#CNO)[C@]1(N)/C=N\O C11H13F4N3O3
C 0.926 0.291 -2.798
C 0.002 -3.146 0.757
O -2.420 1.970 3.718
F 1.582 -0.819 1.242
H -1.993 2.386 4.472
C 0.465 -1.747 -1.320
C 0.382 0.501 -0.306
H 2.043 1.325 0.483
H 1.239 -2.505 -1.415
H -1.300 -1.731 -0.041
N -2.038 0.596 3.874
O 0.046 -0.060 -3.556
H 0.700 2.254 0.674
C -1.012 0.888 -0.760
F -0.599 -4.124 0.061
C -0.218 -1.824 0.059
N -1.815 1.775 -0.315
H 1.898 2.126 -2.360
F -0.520 -3.156 1.986
H -1.430 0.338 -1.595
N 1.193 1.644 0.037
H -2.069 2.996 1.066
H 1.649 1.806 -4.110
C 1.071 -0.343 -1.420
H -2.901 0.075 3.955
H 2.910 0.952 -3.184
C -1.282 0.174 2.834
H -0.257 -1.904 -2.117
C 0.266 -0.588 0.821
H 2.129 -0.364 -1.161
C -0.543 -0.194 1.955
C 1.904 1.373 -3.148
F 1.288 -3.481 0.864
O -1.300 2.516 0.749

CC(=O)[C@@H]1C[C@@H](C(F)F)C[C@@H]1OCC(N)=O, C10H15F2NO3

Rotational constants (GHz): 0.720, 0.336, 0.248

31
CC(=O)[C@@H]1C[C@@H](C(F)F)C[C@@H]1OCC(N)=O C10H15F2NO3
H 1.569 -0.715 0.362
H 0.972 -2.539 -1.102
O -0.555 -2.629 0.126
H -1.893 0.721 -0.488
C 0.743 -0.068 0.059
H -0.595 2.632 -0.503
C -1.179 -1.696 0.587
C 1.568 -0.233 -2.167
C -0.583 2.982 1.561
H 2.262 0.567 -1.904
H -3.247 -1.256 0.328
H 1.465 1.492 1.345
C -1.418 0.872 0.480
H -2.199 1.046 1.219
F 0.361 3.958 1.528
C -0.416 2.044 0.396
C -2.619 -1.846 0.996
H -0.312 -0.305 1.894
H 1.201 -0.035 -3.173
H -2.911 -2.889 0.943
C 0.990 1.406 0.367
O 0.441 -0.264 -1.318
C -0.545 -0.344 0.823
O 3.430 -1.532 -2.844
H 2.349 -3.454 -1.658
F -0.414 2.311 2.740
H 1.647 1.882 -0.356
N 1.841 -2.590 -1.614
H -2.770 -1.459 2.004
C 2.376 -1.522 -2.233
H -1.561 3.462 1.599

CC(=O)[C@@H]1C[C@@H](C(F)F)C[C@H]1OCC(N)=O, C10H15F2NO3

Rotational constants (GHz): 0.684, 0.341, 0.248

31
CC(=O)[C@@H]1C[C@@H](C(F)F)C[C@H]1OCC(N)=O C10H15F2NO3
C 0.516 -0.527 3.553
H 0.909 -0.636 0.759
H -0.722 1.183 3.448
H 2.289 0.888 -1.686
H 0.457 -2.543 3.562
O 1.210 -0.368 4.542
C -0.618 -0.270 -0.698
F 1.547 3.367 -2.012
C 0.965 1.391 -0.017
F -0.459 2.540 -2.279
H -1.569 -2.162 -2.621
C 0.206 0.165 0.499
O -0.998 -2.375 0.360
O -0.662 0.420 1.582
N 0.129 -1.727 3.080
C 0.870 2.253 -2.391
C 1.233 1.088 -1.507
H 1.885 1.589 0.527
H 0.316 2.261 0.085
H -1.419 0.461 -0.842
H 1.012 -1.042 -1.889
H 1.077 2.076 -3.447
H -0.394 -1.826 2.223
H -2.911 -1.315 -1.872
C 0.380 -0.154 -1.859
C 0.001 0.692 2.799
C -2.145 -2.071 -1.699
H -0.110 -0.062 -2.827
H -2.603 -3.025 -1.461
H 0.843 1.373 2.664
C -1.236 -1.643 -0.579